# Reaction enthalpies from bond strengths (computed, isolated molecules, 298.15 K, bond dissociation enthalpies in kcal/mol, ±0.5 kcal/mol)

COC(=O)c1ccc(Br)cc1 + hydrogen chloride, Cl → COC(=O)c1ccc(Cl)cc1 + hydrogen bromide, Br: ΔH 0.9 kcal/mol
  broken: C-Br in COC(=O)c1ccc(Br)cc1 82.0, Cl-H in hydrogen chloride, Cl 103.0
  formed: C-Cl in COC(=O)c1ccc(Cl)cc1 96.9, Br-H in hydrogen bromide, Br 87.2